Calculated enthalpies of homolysis of N#Cc1cc(OC(F)(F)F)ccc1OC(F)(F)F (gas phase, 298.15 K, machine-learned potential, ±0.7 kcal/mol)

bond: radicals formed | enthalpy of homolysis (kcal/mol)
- C-C: [C]#N + FC(F)(F)Oc1[c]cc(OC(F)(F)F)cc1 | 131.0
- C-O: N#Cc1c[c]ccc1OC(F)(F)F + [O]C(F)(F)F | 109.0
- C-O: N#Cc1cc([O])ccc1OC(F)(F)F + F[C](F)F | 81.4
- C-F: N#Cc1cc(O[C](F)F)ccc1OC(F)(F)F + fluorine atom, [F] | 126.9
- C-O: N#Cc1[c]ccc(OC(F)(F)F)c1 + [O]C(F)(F)F | 109.6
- C-O: N#Cc1cc(OC(F)(F)F)ccc1[O] + F[C](F)F | 79.6
- C-F: N#Cc1cc(OC(F)(F)F)ccc1O[C](F)F + fluorine atom, [F] | 127.4
- C-H: N#Cc1[c]c(OC(F)(F)F)ccc1OC(F)(F)F + hydrogen atom, [H] | 116.3
- C-H: N#Cc1cc(OC(F)(F)F)[c]cc1OC(F)(F)F + hydrogen atom, [H] | 114.8
- C-H: N#Cc1cc(OC(F)(F)F)c[c]c1OC(F)(F)F + hydrogen atom, [H] | 115.4